Table cut from calcium oxide, Ca16O16, calculated:

Root-mean-square spreads of the atoms along three axes (Å): as cut 3.1 × 2.8 × 2.2, relaxed 2.8 × 1.9 × 1.7

Energy released: 33.5 eV, ±2%

As cut (Å):
Ca -2.36 -4.73 -7.03
O -2.36 -4.73 -4.70
Ca -2.36 -4.69 -2.33
Ca -2.34 -2.31 -4.72
O -2.34 -2.35 -2.37
Ca -2.35 -2.37 0.03
O -2.36 -0.01 -0.01
Ca -2.35 2.36 -4.70
Ca -2.34 2.33 0.02
O -0.01 -2.36 -0.00
Ca -0.03 0.00 -0.03
O 0.02 2.34 0.00
Ca 2.32 -4.66 -7.07
O 2.35 -4.69 -4.71
Ca 2.36 -4.65 -2.33
O 2.34 -4.72 -0.02
O 2.33 -2.32 -7.03
Ca 2.40 -2.30 -4.68
O 2.36 -2.38 -2.34
Ca 2.37 -2.37 0.01
O 2.34 0.02 -0.03
O 2.34 2.36 -7.04
Ca 2.35 2.32 -4.70
O 2.37 2.34 -2.36
Ca 2.35 2.34 -0.01
O 4.72 -4.69 -7.06
Ca 4.71 -4.68 -4.67
O 4.74 -4.72 -2.36
Ca 4.72 2.35 -7.06
O 4.68 2.35 -4.72
Ca 4.72 2.33 -2.33
O 4.72 2.38 0.01

Relaxed (Å):
Ca 1.14 -3.19 -5.18
O 0.04 -1.54 -4.02
Ca -0.59 -2.78 -2.23
Ca -0.99 0.19 -3.15
O -2.41 -1.26 -1.79
Ca -2.54 -2.29 0.23
O -2.54 -0.35 1.02
Ca 1.01 -0.01 -5.85
Ca -3.07 0.64 -0.75
O -0.41 -2.49 0.05
Ca -0.37 -0.20 0.30
O -1.12 1.38 -1.21
Ca 1.29 -3.32 -8.27
O 3.26 -2.62 -4.75
Ca 3.83 -3.69 -2.65
O 1.51 -3.35 -2.33
O 0.67 -1.86 -7.01
Ca 2.15 -1.17 -3.00
O 3.84 -2.02 -1.08
Ca 1.90 -2.49 -0.28
O 1.52 -0.23 -0.89
O 3.05 0.67 -5.99
Ca 3.14 1.84 -4.03
O 0.92 1.19 -3.79
Ca 1.10 1.92 -1.65
O 1.95 -4.59 -6.80
Ca 3.89 -4.68 -5.68
O 4.55 -5.27 -3.86
Ca 4.39 -0.82 -5.29
O 4.12 -0.01 -3.37
Ca 3.98 0.25 -1.20
O 3.19 2.27 -1.83